## Bond dissociation enthalpy by substituent, computed (gas phase, 298.15 K, machine-learned potential, ±0.018 eV)

substituent: molecule | product | bond dissociation enthalpy (eV)
- acetyl: CC(=O)CCC(C)O | C[C](O)CCC(C)=O + [H] | 3.980
- methoxycarbonyl: COC(=O)CCC(C)O | COC(=O)CC[C](C)O + [H] | 3.997
- amino: CC(O)CCN | C[C](O)CCN + [H] | 3.999
- formyl: CC(O)CCC=O | C[C](O)CCC=O + [H] | 4.001
- carboxy: CC(O)CCC(=O)O | C[C](O)CCC(=O)O + [H] | 4.014
- hydroxy: CC(O)CCO | C[C](O)CCO + [H] | 4.023
- mercapto: CC(O)CCS | C[C](O)CCS + [H] | 4.032
- fluoro: CC(O)CCF | C[C](O)CCF + [H] | 4.043
- ethynyl: C#CCCC(C)O | C#CCC[C](C)O + [H] | 4.048
- chloro: CC(O)CCCl | C[C](O)CCCl + [H] | 4.084
- aminomethyl: CC(O)CCCN | C[C](O)CCCN + [H] | 4.086
- cyclopropyl: CC(O)CCC1CC1 | C[C](O)CCC1CC1 + [H] | 4.088
- ethyl: CCCCC(C)O | CCCC[C](C)O + [H] | 4.088
- trifluoromethyl: CC(O)CCC(F)(F)F | C[C](O)CCC(F)(F)F + [H] | 4.093
- acetoxy: CC(=O)OCCC(C)O | C[C](O)CCOC(C)=O + [H] | 4.096
- benzyl: CC(O)CCCc1ccccc1 | C[C](O)CCCc1ccccc1 + [H] | 4.097
- bromo: CC(O)CCBr | C[C](O)CCBr + [H] | 4.097
- nitro: CC(O)CC[N+](=O)[O-] | C[C](O)CC[N+](=O)[O-] + [H] | 4.101
- methylsulfonyl: CC(O)CCS(C)(=O)=O | C[C](O)CCS(C)(=O)=O + [H] | 4.102
- cyano: CC(O)CCC#N | C[C](O)CCC#N + [H] | 4.113

- dimethylamino: CN(C)CC(O)CCl | CN(C)CC([O])CCl + [H] | 4.545
- phenyl: OC(CCl)Cc1ccccc1 | [O]C(CCl)Cc1ccccc1 + [H] | 4.672
- methyl: CCC(O)CCl | CCC([O])CCl + [H] | 4.673
- H: CC(O)CCl | CC([O])CCl + [H] | 4.684
- hydroxy: OCC(O)CCl | [O]C(CO)CCl + [H] | 4.699
- benzyl: OC(CCl)CCc1ccccc1 | [O]C(CCl)CCc1ccccc1 + [H] | 4.708
- mercapto: OC(CS)CCl | [O]C(CS)CCl + [H] | 4.708
- acetyl: CC(=O)CC(O)CCl | CC(=O)CC([O])CCl + [H] | 4.721
- chloro: OC(CCl)CCl | [O]C(CCl)CCl + [H] | 4.745
- bromo: OC(CCl)CBr | [O]C(CCl)CBr + [H] | 4.747
- acetoxy: CC(=O)OCC(O)CCl | CC(=O)OCC([O])CCl + [H] | 4.748
- carboxy: O=C(O)CC(O)CCl | [O]C(CCl)CC(=O)O + [H] | 4.750
- carbamoyl: NC(=O)CC(O)CCl | NC(=O)CC([O])CCl + [H] | 4.757
- acetamido: CC(=O)NCC(O)CCl | CC(=O)NCC([O])CCl + [H] | 4.757
- methylsulfonyl: CS(=O)(=O)CC(O)CCl | CS(=O)(=O)CC([O])CCl + [H] | 4.800

- carbamoyl: NC(=O)CNC(=O)NCS | NC(=O)CNC(=O)[N]CS + [H] | 4.341
- benzyl: O=C(NCS)NCCc1ccccc1 | O=C([N]CS)NCCc1ccccc1 + [H] | 4.371
- tert-butyl: CC(C)(C)CNC(=O)NCS | CC(C)(C)CNC(=O)[N]CS + [H] | 4.381
- hydroxymethyl: O=C(NCS)NCCO | O=C([N]CS)NCCO + [H] | 4.388
- phenyl: O=C(NCS)NCc1ccccc1 | O=C([N]CS)NCc1ccccc1 + [H] | 4.390
- methyl: CCNC(=O)NCS | CCNC(=O)[N]CS + [H] | 4.398
- acetyl: CC(=O)CNC(=O)NCS | CC(=O)CNC(=O)[N]CS + [H] | 4.402
- cyclopropyl: O=C(NCS)NCC1CC1 | O=C([N]CS)NCC1CC1 + [H] | 4.403
- methylthio: CSCNC(=O)NCS | CSCNC(=O)[N]CS + [H] | 4.408
- methoxycarbonyl: COC(=O)CNC(=O)NCS | COC(=O)CNC(=O)[N]CS + [H] | 4.413
- ethynyl: C#CCNC(=O)NCS | C#CCNC(=O)[N]CS + [H] | 4.414
- vinyl: C=CCNC(=O)NCS | C=CCNC(=O)[N]CS + [H] | 4.420
- cyano: N#CCNC(=O)NCS | N#CCNC(=O)[N]CS + [H] | 4.455
- acetamido: CC(=O)NCNC(=O)NCS | CC(=O)NCNC(=O)[N]CS + [H] | 4.460
- fluoro: O=C(NCF)NCS | O=C([N]CS)NCF + [H] | 4.470
- methylsulfonyl: CS(=O)(=O)CNC(=O)NCS | CS(=O)(=O)CNC(=O)[N]CS + [H] | 4.471
- methoxy: COCNC(=O)NCS | COCNC(=O)[N]CS + [H] | 4.472
- hydroxy: O=C(NCO)NCS | O=C([N]CS)NCO + [H] | 4.482
- acetoxy: CC(=O)OCNC(=O)NCS | CC(=O)OCNC(=O)[N]CS + [H] | 4.482
- nitro: O=C(NCS)NC[N+](=O)[O-] | O=C([N]CS)NC[N+](=O)[O-] + [H] | 4.488